Electron affinities of radicals, calculated (isolated molecules, 298.15 K, from a machine-learned potential, ±2 kJ/mol)

radical	anion	electron affinity (kJ/mol)
N#C[C]1CCCCN1	N#C[C-]1CCCCN1	88
N#C[C]1CCCC(F)N1	N#C[C-]1CCCC(F)N1	108
N#C[C]1CCCC(S)N1	N#C[C-]1CCCC(S)N1	116
CSC1CCCC([NH])N1	CSC1CCCC([NH-])N1	122
NC(=O)C1CCCC[N]1	NC(=O)C1CCCC[N-]1	134
[NH]C1CCCC(C=O)N1	[NH-]C1CCCC(C=O)N1	138
NC1CCCC(C=O)[N]1	NC1CCCC(C=O)[N-]1	147
N#CC1CCCC[N]1	N#CC1CCCC[N-]1	148
FC1CCCC([S])N1	FC1CCCC([S-])N1	226
CSC1CCCC([S])N1	CSC1CCCC([S-])N1	231
N#CC1CCCC([S])N1	N#CC1CCCC([S-])N1	241
[NH]C(=O)C1CCCCN1	[NH-]C(=O)C1CCCCN1	292